Conformers (computed, isolated molecules, atoms numbered as in the SMILES, hydrogens last, from a machine-learned potential, ±0.1 kcal/mol):

**CC[C@@H]1[C@H](/C=C/CN)SCC[C@@H]1C(=O)N[Si](C)(C)COC**

| conformer | shape | energy above the lowest (kcal/mol) |
| --- | --- | --- |
| 1 | C1-C2-C3-C4 -106°; C3-C4-C5-C6 -117°; C5-C6-C7-N8 0°; C6-C7-N8-H33 -59°; C11-C12-C13-O14 179°; C2 on C3 axial; C5 on C4 equatorial; C13 on C12 equatorial | 0.00 |
| 2 | C1-C2-C3-C4 -104°; C3-C4-C5-C6 120°; C5-C6-C7-N8 -115°; C6-C7-N8-H33 -63°; C11-C12-C13-O14 178°; C2 on C3 axial; C5 on C4 equatorial; C13 on C12 equatorial | 0.65 |
| 3 | C1-C2-C3-C4 71°; C3-C4-C5-C6 110°; C5-C6-C7-N8 -123°; C6-C7-N8-H33 66°; C11-C12-C13-O14 -21°; C2 on C3 axial; C5 on C4 equatorial; C13 on C12 equatorial | 3.06 |
| 4 | C1-C2-C3-C4 -164°; C3-C4-C5-C6 109°; C5-C6-C7-N8 117°; C6-C7-N8-H33 -54°; C11-C12-C13-O14 -9°; C2 on C3 axial; C5 on C4 equatorial; C13 on C12 equatorial | 3.94 |
| 5 | C1-C2-C3-C4 -166°; C3-C4-C5-C6 108°; C5-C6-C7-N8 122°; C6-C7-N8-H33 175°; C11-C12-C13-O14 -4°; C2 on C3 axial; C5 on C4 equatorial; C13 on C12 equatorial | 4.18 |

**C#C[C@@H](N)C(=O)OCF**

| conformer | shape | energy above the lowest (kcal/mol) |
| --- | --- | --- |
| 1 | C2-C3-N4-H12 171°; C2-C3-C5-O6 -118°; C3-C5-O7-C8 178°; C5-O7-C8-F9 -84° | 0.00 |
| 2 | C2-C3-N4-H12 73°; C2-C3-C5-O6 -99°; C3-C5-O7-C8 -174°; C5-O7-C8-F9 83° | 0.00 |
| 3 | C2-C3-N4-H12 173°; C2-C3-C5-O6 -117°; C3-C5-O7-C8 -177°; C5-O7-C8-F9 82° | 0.32 |
| 4 | C2-C3-N4-H12 -60°; C2-C3-C5-O6 104°; C3-C5-O7-C8 -180°; C5-O7-C8-F9 86° | 0.98 |
| 5 | C2-C3-N4-H12 72°; C2-C3-C5-O6 -95°; C3-C5-O7-C8 -176°; C5-O7-C8-F9 -179° | 1.39 |

**NC[C@@H]1CCCC1=O**

| conformer | shape | energy above the lowest (kcal/mol) |
| --- | --- | --- |
| 1 | H9-N1-C2-C3 78°; N1-C2-C3-C4 65° | 0.00 |
| 2 | H9-N1-C2-C3 180°; N1-C2-C3-C4 -169°; hydrogen bond N1-H···O8 2.29 Å | 0.33 |
| 3 | H9-N1-C2-C3 -52°; N1-C2-C3-C4 -174° | 0.89 |
| 4 | H9-N1-C2-C3 -58°; N1-C2-C3-C4 64° | 1.08 |
| 5 | H9-N1-C2-C3 69°; N1-C2-C3-C4 -66° | 1.24 |